Acidities, computed (isolated molecules, 298.15 K, from a machine-learned potential, ±0.02 eV)

CSC(O)=CC(C)=O:

ion formed: atom; deprotonation enthalpy (eV)
CSC([O-])=CC(C)=O: O; 14.639

CSCC(=O)C=C(O)C1CO1:

CSCC(=O)C=C([O-])C1CO1: O; 14.580
CS[CH-]C(=O)C=C(O)C1CO1: C; 14.932

C[Si](C)(C)C(O)=CC(=O)CN:

C[Si](C)(C)C([O-])=CC(=O)CN: O; 14.705
C[Si](C)(C)C(O)=CC(=O)[CH-]N: C; 15.250

C[Si](C)(C)CC(=O)C=C(O)CF:

C[Si](C)(C)CC(=O)C=C([O-])CF: O; 14.667
C[Si](C)(C)[CH-]C(=O)C=C(O)CF: C; 15.019

C[Si](C)(C)CC(=O)C=C(O)[SiH3]:

C[Si](C)(C)CC(=O)C=C([O-])[SiH3]: O; 14.545
C[Si](C)(C)[CH-]C(=O)C=C(O)[SiH3]: C; 14.944

C[Si](C)(C)CC(=O)C=CO:

C[Si](C)(C)CC(=O)C=C[O-]: O; 14.775
C[Si](C)(C)[CH-]C(=O)C=CO: C; 15.118

Cc1ccc(C(O)=CC(=O)CC(F)F)cc1:

Cc1ccc(C([O-])=CC(=O)CC(F)F)cc1: O; 14.446
Cc1ccc(C(O)=CC(=O)[CH-]C(F)F)cc1: C; 14.754

Cc1ccc(CC(=O)C=C(N)O)cc1:

Cc1ccc(CC(=O)C=C(N)[O-])cc1: O; 14.476
Cc1ccc(CC(=O)C=C([NH-])O)cc1: N; 14.831

Cc1ccc(CC(=O)C=C(O)C2CO2)cc1:

Cc1ccc(CC(=O)C=C([O-])C2CO2)cc1: O; 14.554
Cc1ccc([CH-]C(=O)C=C(O)C2CO2)cc1: C; 14.777

Cc1ccc(CC(=O)C=C(O)Cl)cc1:

Cc1ccc(CC(=O)C=C([O-])Cl)cc1: O; 13.855

Cc1ccc(CC(=O)C=C(O)S(C)=O)cc1:

Cc1ccc(CC(=O)C=C([O-])S(C)=O)cc1: O; 14.162

N#CC(O)=CC(=O)CC(=O)O:

N#CC([O-])=CC(=O)CC(=O)O: O; 13.363
N#CC(O)=CC(=O)[CH-]C(=O)O: C; 13.491
N#CC(O)=CC(=O)CC(=O)[O-]: O; 14.092